Calculated isomers (gas phase, 298.15 K, ±1 kJ/mol):

**C12H15N3O2**

isomer: relative enthalpy (kJ/mol)
COC(=O)[C@@H]1c2ncncc2[C@H]2CNCC[C@H]21: 0.0
COC(=O)[C@@H]1c2ncncc2[C@@H]2CNCC[C@@H]12: 3.9
COC(=O)[C@@H]1c2ncncc2[C@@H]2CNCC[C@H]12: 6.6
COC(=O)[C@@H]1c2ncncc2[C@H]2CNCC[C@@H]21: 6.9

**C9H13NO3**

CC(=O)N[C@@H]1CC[C@H](C(C)=O)C1=O: 0.0
CC(=O)N[C@@H]1CC[C@@H](C(C)=O)C1=O: 0.8